Conformers (computed, isolated molecules, atoms numbered as in the SMILES, hydrogens last, ±0.1 kcal/mol)

NNc1ccnc(NC(=O)c2nnc(CNC(N)=O)s2)c1:

conformer	shape	relative energy (kcal/mol)
1	H22-N1-N2-C3 -38°; N1-N2-C3-C4 -21°; N6-C7-N8-C9 179°; C7-N8-C9-O10 0°; N8-C9-C11-N12 -1°	0.00
2	H22-N1-N2-C3 -96°; N1-N2-C3-C4 -20°; N6-C7-N8-C9 178°; C7-N8-C9-O10 1°; N8-C9-C11-N12 0°	0.65
3	H22-N1-N2-C3 79°; N1-N2-C3-C4 164°; N6-C7-N8-C9 179°; C7-N8-C9-O10 -1°; N8-C9-C11-N12 -1°; hydrogen bond N18-H···N13 2.14 Å	1.14
4	H22-N1-N2-C3 81°; N1-N2-C3-C4 -20°; N6-C7-N8-C9 179°; C7-N8-C9-O10 0°; N8-C9-C11-N12 0°	1.34
5	H22-N1-N2-C3 -96°; N1-N2-C3-C4 165°; N6-C7-N8-C9 -177°; C7-N8-C9-O10 -2°; N8-C9-C11-N12 0°	1.48

C=CC/C=C\C(=O)CC(=O)O:

conformer	shape	relative energy (kcal/mol)
1	C1-C2-C3-C4 -113°; C2-C3-C4-C5 -90°; C4-C5-C6-O7 14°; C5-C6-C8-C9 -172°; C6-C8-C9-O10 170°; hydrogen bond O11-H···O7 1.72 Å	0.00
2	C1-C2-C3-C4 -115°; C2-C3-C4-C5 99°; C4-C5-C6-O7 -10°; C5-C6-C8-C9 167°; C6-C8-C9-O10 -167°; hydrogen bond O11-H···O7 1.72 Å	0.59
3	C1-C2-C3-C4 15°; C2-C3-C4-C5 -126°; C4-C5-C6-O7 -13°; C5-C6-C8-C9 -171°; C6-C8-C9-O10 170°; hydrogen bond O11-H···O7 1.72 Å	0.61
4	C1-C2-C3-C4 -15°; C2-C3-C4-C5 126°; C4-C5-C6-O7 15°; C5-C6-C8-C9 -175°; C6-C8-C9-O10 175°; hydrogen bond O11-H···O7 1.72 Å	0.63

CC(C)c1ccc(CN)o1:

conformer	shape	relative energy (kcal/mol)
1	C1-C2-C4-C5 118°; C6-C7-C8-N9 -115°; C7-C8-N9-H22 56°	0.00
2	C1-C2-C4-C5 -117°; C6-C7-C8-N9 14°; C7-C8-N9-H22 -174°	0.87
3	C1-C2-C4-C5 114°; C6-C7-C8-N9 15°; C7-C8-N9-H22 -175°	1.17
4	C1-C2-C4-C5 61°; C6-C7-C8-N9 113°; C7-C8-N9-H22 -56°	1.28